# Bond lengths and angles of C1CC[C@@H]2CS[C@@H]3NCN[C@H]3[C@@H]2CC1, calculated (isolated molecules, atoms numbered as in the SMILES, hydrogens last)

bond     length (Å)
C1-C2    1.526
C2-C3    1.531
C3-C4    1.530
C4-C5    1.531
C5-S6    1.822
S6-C7    1.804
C7-N8    1.461
N8-C9    1.483
C9-N10   1.475
N10-C11  1.462
C11-C12  1.520
C12-C13  1.533
C13-C14  1.527
C14-C1   1.523
C12-C4   1.552
C11-C7   1.523
C1-H15   1.092
C1-H16   1.094
C2-H17   1.095
C2-H18   1.091
C3-H19   1.095
C3-H20   1.092
C4-H21   1.094
C5-H22   1.090
C5-H23   1.091
C7-H24   1.094
N8-H25   1.013
C9-H26   1.089
C9-H27   1.089
N10-H28  1.014
C11-H29  1.097
C12-H30  1.097
C13-H31  1.091
C13-H32  1.095
C14-H33  1.095
C14-H34  1.092

angle       value (degrees)
C2-C1-C14   115.1
C1-C2-C3    113.4
C2-C3-C4    115.7
C3-C4-C5    108.6
C3-C4-C12   114.6
C5-C4-C12   112.0
C4-C5-S6    113.4
C5-S6-C7    97.1
S6-C7-N8    112.7
S6-C7-C11   111.7
N8-C7-C11   103.9
C7-N8-C9    104.5
N8-C9-N10   108.5
C9-N10-C11  104.7